Vibrations of F[C@H]1CN[C@H](C(F)(F)F)[C@@H]2CC[C@H]21, C8H11F4N, computed (isolated molecules, harmonic)

Frequencies (harmonic, cm-1): 57, 102, 133, 162, 183, 239, 259, 304, 353, 374, 381, 466, 495, 533, 574, 606, 618, 696, 748, 758, 782, 847, 860, 885, 915, 926, 976, 1013, 1029, 1051, 1095, 1116, 1140, 1170, 1174, 1189, 1201, 1225, 1246, 1255, 1266, 1271, 1302, 1312, 1330, 1344, 1384, 1386, 1402, 1430, 1445, 1485, 1495, 1514, 1531, 3038, 3056, 3066, 3074, 3076, 3078, 3079, 3115, 3134, 3146, 3571
Zero-point energy: 120.8 kcal/mol
Entropy at 298.15 K (vibrations below 60 cm^-1 counted as 60): 429.6 J/(mol K)
Rotational constants (GHz): 1.276, 0.678, 0.528